Effects of one substituent (calculated, isolated molecules, 298.15 K, machine-learned potential, ±2 kJ/mol)

Bond dissociation enthalpy:

substituent	molecule	product	bond dissociation enthalpy (kJ/mol)
cyano	CC(=O)OC(CC#N)c1ccco1	[CH3] + N#CCC(O[C]=O)c1ccco1	398
H	CC(=O)OC(C)c1ccco1	[CH3] + CC(O[C]=O)c1ccco1	392
formyl	CC(=O)OC(CC=O)c1ccco1	[CH3] + O=[C]OC(CC=O)c1ccco1	396
isopropenyl	C=C(C)CC(OC(C)=O)c1ccco1	C=C(C)CC(O[C]=O)c1ccco1 + [CH3]	395
hydroxy	CC(=O)OC(CO)c1ccco1	[CH3] + O=[C]OC(CO)c1ccco1	397

Proton affinity:

substituent	molecule	product	proton affinity (kJ/mol)
acetyl	CC(=O)c1cc(N)no1	CC(=O)c1cc(N)[nH+]o1	877
acetamido	CC(=O)Nc1cc(N)no1	CC(=O)Nc1cc(N)[nH+]o1	921
mercapto	Nc1cc(S)on1	Nc1cc(S)o[nH+]1	899
methylsulfonyl	CS(=O)(=O)c1cc(N)no1	CS(=O)(=O)c1cc(N)[nH+]o1	859
dimethylamino	CN(C)c1cc(N)no1	CN(C)c1cc(N)[nH+]o1	960

substituent	molecule	product	proton affinity (kJ/mol)
methoxymethyl	COCC(N)CCCl	COCC([NH3+])CCCl	949
tert-butyl	CC(C)(C)C(N)CCCl	CC(C)(C)C([NH3+])CCCl	946
benzyl	NC(CCCl)Cc1ccccc1	[NH3+]C(CCCl)Cc1ccccc1	950
4-methoxyphenyl	COc1ccc(C(N)CCCl)cc1	COc1ccc(C([NH3+])CCCl)cc1	947
H	NCCCCl	[NH3+]CCCCl	922